# Computed vibrations of N#CCC1=CCC1, C6H7N (isolated molecules, harmonic)

Harmonic vibrations (cm^-1): 59, 104, 234, 308, 356, 381, 508, 697, 766, 878, 890, 908, 932, 948, 984, 1044, 1101, 1178, 1189, 1212, 1237, 1247, 1327, 1332, 1465, 1474, 1494, 1685, 2299, 3052, 3060, 3067, 3107, 3110, 3123, 3199
Zero-point energy: 298.8 kJ/mol
Entropy at 298.15 K (vibrations below 60 cm^-1 counted as 60): 345.5 J/(mol K)
Rotational constants (GHz): 6.966, 1.583, 1.428